## Bonds broken and formed, computed (gas phase, 298.15 K, bond dissociation enthalpies in kJ/mol, ±2 kJ/mol)

C=CC(OC#N)c1ccc(F)cc1 + C -> CC(OC#N)c1ccc(F)cc1 + C=C
Broken: C-C in C=CC(OC#N)c1ccc(F)cc1 380.2, C-H in C 438.0
Formed: C-C in CC(OC#N)c1ccc(F)cc1 343.3, C-H in C=C 462.1
ΔH = 818.2 - 805.4 = 12.8 kJ/mol